Electron affinities of radicals, computed (isolated molecules, 298.15 K, from a machine-learned potential, ±0.02 eV)

radical: anion, electron affinity (eV)
[CH2]C(=O)NC1CCN([N+](=O)[O-])CC1: [CH2-]C(=O)NC1CCN([N+](=O)[O-])CC1, 1.915
CC(=O)[N]C1CCN([N+](=O)[O-])CC1: CC(=O)[N-]C1CCN([N+](=O)[O-])CC1, 3.234
[CH2]C(=O)NC1CCN(c2ccccc2)CC1: [CH2-]C(=O)NC1CCN(c2ccccc2)CC1, 1.699
CC(=O)[N]C1CCN(c2ccccc2)CC1: CC(=O)[N-]C1CCN(c2ccccc2)CC1, 2.895
[CH2]C(=O)NN1CCC(Br)CC1: [CH2-]C(=O)NN1CCC(Br)CC1, 1.773
CC(=O)[N]N1CCC(Br)CC1: CC(=O)[N-]N1CCC(Br)CC1, 2.148
[CH2]C(=O)NN1CCC(C#N)CC1: [CH2-]C(=O)NN1CCC(C#N)CC1, 2.029
CC(=O)[N]N1CCC(C#N)CC1: CC(=O)[N-]N1CCC(C#N)CC1, 2.236
CC(=O)NN1CC[C](C#N)CC1: CC(=O)NN1CC[C-](C#N)CC1, 1.754
[CH2]C(=O)NN1CCC(C(=O)O)CC1: [CH2-]C(=O)NN1CCC(C(=O)O)CC1, 2.128
CC(=O)[N]N1CCC(C(=O)O)CC1: CC(=O)[N-]N1CCC(C(=O)O)CC1, 2.034
CC(=O)NN1CC[C](C(=O)O)CC1: CC(=O)NN1CC[C-](C(=O)O)CC1, 2.020
CC(=O)NN1CCC(C([O])=O)CC1: CC(=O)NN1CCC(C(=O)[O-])CC1, 3.824
[CH2]C(=O)NN1CCC(C(C)=O)CC1: [CH2-]C(=O)NN1CCC(C(C)=O)CC1, 1.806
CC(=O)[N]N1CCC(C(C)=O)CC1: CC(=O)[N-]N1CCC(C(C)=O)CC1, 2.048
CC(=O)NN1CC[C](C(C)=O)CC1: CC(=O)NN1CC[C-](C(C)=O)CC1, 1.953
[CH2]C(=O)C1CCN(NC(C)=O)CC1: [CH2-]C(=O)C1CCN(NC(C)=O)CC1, 2.262